Computed geometry (isolated molecules, Å, at the energy minimum)

49
C17H28ClNOS
H 2.4783 -0.7636 -1.3006
H -0.0085 3.2666 -1.6543
C 0.4326 -1.3725 -1.6164
H -3.0049 -3.5211 0.4582
H -2.8702 -1.9933 1.3216
H -0.4885 3.2590 -3.3454
C 0.5263 1.0118 -4.0261
C -2.4557 -2.5814 0.5013
S -2.7640 -1.7481 -1.0696
C -0.0992 -1.5850 0.8422
H 0.6431 1.7585 2.3793
H -0.8093 -3.5054 1.5291
H -1.9762 0.2464 1.8796
C -1.7005 -0.3225 -0.7678
H -1.0520 2.0664 -0.1198
H 1.6664 -0.9396 4.8644
C -0.3271 1.6764 1.8800
H 0.9327 -1.9379 0.7987
C 0.2507 2.8891 -2.6364
C 0.5923 0.6656 -0.2735
C 1.3711 -0.1101 4.2237
H 0.7099 -2.4000 -1.3900
H 2.0117 -0.6927 -2.9884
H -0.1721 1.5232 -4.6865
H 1.4572 0.4239 0.3516
H -0.2690 -1.4148 -2.4501
H -1.6930 0.2575 -1.6904
H -2.1847 0.2861 -0.0102
C 1.2097 0.8960 -1.6718
C -0.1802 -0.8879 2.2384
C -1.0149 0.3982 2.3647
C -0.9703 -2.8415 0.6832
H 1.2328 3.3037 -2.9148
H -0.6215 -3.3737 -0.2018
H 2.1694 0.6282 4.2359
H 0.3721 -0.0570 -4.1467
H 1.5469 1.2606 -4.3541
O 2.2345 -0.8696 2.1649
Cl -0.8707 -2.0235 3.4997
N 0.2545 1.4328 -2.6590
C -0.2417 -0.6549 -0.4054
H 0.4545 0.3131 4.6204
C 1.6532 -0.5303 -1.9757
H -0.9180 2.5190 2.2450
H 0.5201 2.7322 0.2556
H 2.0776 1.5703 -1.5977
C 1.2412 -0.6372 2.8131
C -0.1083 1.8476 0.3800
H -1.2384 0.5314 3.4218

Structure: CC(=O)[C@@]1(Cl)CCC[C@@H]2[C@H](N(C)C)CC[C@]23CSCC[C@@H]31

32
C10H11ClFN5O4
N 1.7019 -0.1083 3.3315
H 2.0033 2.7704 -2.4889
O -0.0494 -0.7486 1.7745
C 0.3250 0.1469 0.8282
O 1.2036 0.9466 0.9724
N 1.3663 -1.4705 -0.9418
H 2.7330 -2.6118 -1.4705
H -2.3389 -0.1184 0.7253
Cl -1.2931 2.5638 0.0108
O 1.9194 -2.3216 -1.8903
H 2.0376 1.2913 -1.4920
F -2.6510 -1.3926 -2.2704
N 2.1092 -0.4883 4.5554
H -3.7635 -0.1397 -1.2109
H -0.3737 -2.4376 4.0950
C -2.7028 -0.3114 -1.3790
H -2.3596 1.3519 -2.6819
N 1.3163 -1.4415 4.9518
C -1.9122 -0.6420 -0.1281
H 2.1572 0.6275 2.8209
N -2.0197 0.7962 -1.9175
C 1.5003 2.2147 -1.7043
O -0.2910 2.1931 -3.2706
H -1.9021 -1.7086 0.0718
C 0.1132 1.9028 -2.1696
C -0.8906 1.2085 -1.2177
C 0.6339 -0.8348 2.9505
C 0.3877 -1.6885 3.9902
C 0.2531 -1.0013 -1.3399
H 1.4731 2.7837 -0.7792
C -0.5066 -0.0701 -0.4244
H -0.1799 -1.2618 -2.3015

Structure: CC(=O)[C@@]1(Cl)N[C@@H](F)C[C@]1(/C=N/O)C(=O)Oc1cnn[nH]1

32
C10H11ClFN5O4
C 1.6300 -1.2663 -0.8476
H -0.3797 2.4942 0.7478
N -0.1569 0.3039 2.9848
C -4.0762 -1.3195 -0.0757
C 1.6921 0.0237 -0.0265
N 2.0327 1.1552 -0.7825
C 0.5506 1.9433 0.8514
H 1.2563 3.0805 -0.9160
H 3.7199 -1.3074 -1.3349
Cl 2.9350 -0.3842 1.2872
H -4.3070 -1.7159 0.8946
H 2.9317 1.1722 -1.2367
C 1.6006 2.3679 -0.1712
C 0.0843 -0.3391 1.9164
O -1.8133 -0.4365 0.2079
C -0.7777 0.2226 -0.3525
C 2.7605 -1.5323 -1.7964
H 2.6352 -0.8884 -2.6683
O -0.4137 -0.5741 4.0374
N -4.3956 -0.8237 -2.1679
H 0.0689 -1.4234 1.8817
C 0.3572 0.4247 0.6555
H 2.7268 -2.5691 -2.1139
N -4.9415 -1.3752 -1.1225
F 2.6559 3.0002 0.4855
O 0.6777 -1.9991 -0.7182
H 0.9500 2.1277 1.8447
O -0.7831 0.6569 -1.4723
H -2.5544 0.0642 -2.4487
N -3.1694 -0.4053 -1.8080
C -2.9401 -0.6971 -0.5135
H -0.5567 0.0192 4.7783

Structure: CC(=O)[C@@]1(Cl)N[C@H](F)C[C@@]1(/C=N/O)C(=O)Oc1cnn[nH]1

36
C12H20ClNO2
H 1.9872 -3.3359 1.5927
H -2.7594 -0.4023 -1.6856
C 0.1574 1.5501 0.8713
H 1.0603 2.1143 1.1076
C -1.0243 2.5126 0.9992
O 0.7334 -1.4069 0.1273
H 1.4412 -4.0884 0.1011
H -0.9129 3.2973 0.2434
H 0.1029 0.7708 1.6336
C -2.8315 1.3880 -0.4836
C -1.5175 -0.8138 0.0251
H 1.8096 1.4153 -2.0463
C 2.3112 -3.6769 0.6128
H 3.2764 -0.4615 -1.4812
C 2.0545 -1.2230 -0.1275
C -0.1665 -0.5279 -0.5928
H -0.1584 -0.8462 -1.6393
C 0.3268 0.9166 -0.5217
H -1.4735 -0.5695 1.0864
O 3.8227 -2.5853 -0.8948
C -2.4442 1.9512 0.8910
H -0.9367 3.0111 1.9672
H -2.2467 1.8924 -1.2544
H 3.0800 -4.4378 0.6986
H -2.6075 1.1963 1.6649
H -3.6054 -0.5792 -0.1709
H -1.6601 -1.8944 -0.0293
H 2.4036 1.5511 -0.3847
C -2.7177 -0.1354 -0.6264
H -0.2822 1.4814 -1.2265
C 1.7789 0.9600 -1.0583
C 2.8413 -2.5320 -0.1931
H -3.1235 2.7709 1.1309
N 2.3119 -0.3902 -1.1876
Cl 2.8380 -0.5220 1.5465
H -3.8694 1.6490 -0.6953

Structure: CC(=O)[C@@]1(Cl)NC[C@@H]2CCCCCC[C@@H]2O1

36
C12H20ClNO2
C -0.5540 3.0608 0.9923
H -1.4533 3.6755 0.9025
C -0.6227 2.3537 2.3470
O 1.6945 -2.9854 -3.2206
H 0.1303 -2.1114 -5.0271
N 1.4276 -2.1435 -0.6885
O -0.2407 -0.7464 -1.4501
H -2.0583 1.0232 0.6048
C 0.2680 -0.1019 2.2708
H -1.3616 -1.1517 0.2131
C -0.4394 2.1764 -0.2531
H 0.5954 1.8639 -0.3908
C -1.3533 0.9462 -0.2231
C 0.7466 -2.2695 -3.0086
H -1.9588 0.8861 -1.1271
H 1.9262 -2.9962 -0.8961
H 0.9180 -0.7180 2.8975
C 0.3805 -1.9446 -1.5593
C 1.1511 -1.8654 0.7088
H -1.1644 -1.8006 -3.8301
C 0.4942 1.3595 2.6803
C 0.5737 -0.4577 0.8147
H -0.6202 3.1371 3.1071
H -0.6717 2.7892 -1.1238
C -0.6418 -0.3903 -0.1036
H 1.3377 0.2214 0.4314
H -0.7548 -0.3986 2.5241
H 2.0875 -1.9273 1.2608
C -0.1134 -1.6597 -4.0713
Cl -1.0165 -3.3222 -1.2989
H 1.4438 1.7091 2.2636
H 0.0751 -0.5869 -4.1051
H 0.2881 3.7569 1.0019
H 0.6228 1.3650 3.7640
H -1.5844 1.8469 2.4598
H 0.4482 -2.5936 1.1326

Structure: CC(=O)[C@@]1(Cl)NC[C@@H]2CCCCCC[C@H]2O1

36
C12H20ClNO2
C -2.1048 3.0283 0.6314
C 0.2652 -2.9900 -0.3573
H 0.0829 -1.7276 -2.0856
C -0.0871 -1.1897 1.5115
H 2.3641 -1.0965 -2.4387
Cl -1.8560 1.5528 -1.5794
O -1.9062 4.2074 0.4623
H -3.6999 1.6136 0.6662
N 0.2013 2.6188 0.0398
H 1.0733 -3.3556 0.2850
C -0.7034 -2.1314 0.4735
C -1.0191 2.0381 0.2174
H -4.0922 3.2279 1.3328
H 0.2545 0.0135 -1.0520
H -0.2925 -3.8761 -0.6647
H 2.9742 -2.3061 -1.3336
H 0.8129 -1.6410 1.9333
C 0.8461 -2.3635 -1.6306
C 0.9659 0.3296 -0.2910
H 0.1139 3.5687 -0.2925
C 2.1605 -1.5934 -1.4869
H 2.2055 2.0846 -0.0491
C -3.3373 2.4526 1.2549
H 2.3510 -1.0723 0.5914
C 1.2692 1.8057 -0.5349
H 0.8208 0.7288 1.8149
H 1.0267 -3.1603 -2.3545
C 2.2129 -0.5592 -0.3617
H -1.3515 -2.8195 1.0179
H -0.7810 -1.0671 2.3448
H 3.1041 0.0573 -0.4942
O -1.0322 0.9014 0.9418
C 0.2419 0.2137 1.0403
H 1.3628 1.9950 -1.6069
H -3.0851 2.0768 2.2463
H -1.3613 -1.5658 -0.1919

Structure: CC(=O)[C@@]1(Cl)NC[C@H]2CCCCCC[C@@H]2O1